## Electron affinities of radicals (computed, isolated molecules, 298.15 K, machine-learned potential, ±0.5 kcal/mol)

{"radical": "C=CCC(C)[O]", "anion": "C=CCC(C)[O-]", "electron_affinity_kcal_per_mol": 48.3}
{"radical": "C=CC([O])CC", "anion": "C=CC([O-])CC", "electron_affinity_kcal_per_mol": 49.0}
{"radical": "C=CCC([O])CCC", "anion": "C=CCC([O-])CCC", "electron_affinity_kcal_per_mol": 50.4}
{"radical": "C=CCC(O)[CH]C=O", "anion": "C=CCC(O)[CH-]C=O", "electron_affinity_kcal_per_mol": 53.9}
{"radical": "C=CC(O)[CH]S(C)(=O)=O", "anion": "C=CC(O)[CH-]S(C)(=O)=O", "electron_affinity_kcal_per_mol": 58.0}
{"radical": "C=CCC([O])CC=O", "anion": "C=CCC([O-])CC=O", "electron_affinity_kcal_per_mol": 58.9}
{"radical": "[CH2]S(=O)(=O)CC(O)C=C", "anion": "C=CC(O)CS([CH2-])(=O)=O", "electron_affinity_kcal_per_mol": 61.1}
{"radical": "C=CC([O])CS(C)(=O)=O", "anion": "C=CC([O-])CS(C)(=O)=O", "electron_affinity_kcal_per_mol": 70.2}
{"radical": "C=CCC(O)CB([O])O", "anion": "C=CCC(O)CB([O-])O", "electron_affinity_kcal_per_mol": 71.5}